Effects of one substituent, computed (isolated molecules, 298.15 K, from a machine-learned potential, ±0.02 eV)

Bond dissociation enthalpy

{"substituent": "cyclopropyl", "molecule": "CCc1cocc1C1CC1", "product": "CCc1co[c]c1C1CC1 + [H]", "bond_dissociation_enthalpy_ev": 5.171}
{"substituent": "dimethylamino", "molecule": "CCc1cocc1N(C)C", "product": "CCc1co[c]c1N(C)C + [H]", "bond_dissociation_enthalpy_ev": 5.152}
{"substituent": "formyl", "molecule": "CCc1cocc1C=O", "product": "CCc1co[c]c1C=O + [H]", "bond_dissociation_enthalpy_ev": 5.172}
{"substituent": "fluoro", "molecule": "CCc1cocc1F", "product": "CCc1co[c]c1F + [H]", "bond_dissociation_enthalpy_ev": 5.268}
{"substituent": "aminomethyl", "molecule": "CCc1cocc1CN", "product": "CCc1co[c]c1CN + [H]", "bond_dissociation_enthalpy_ev": 5.172}

Deprotonation enthalpy

{"substituent": "hydroperoxy", "molecule": "COC(=O)Cc1cccc(OO)c1", "product": "COC(=O)[CH-]c1cccc(OO)c1", "deprotonation_enthalpy_ev": 15.104}
{"substituent": "methylperoxy", "molecule": "COOc1cccc(CC(=O)OC)c1", "product": "COOc1cccc([CH-]C(=O)OC)c1", "deprotonation_enthalpy_ev": 15.167}
{"substituent": "nitroamino", "molecule": "COC(=O)Cc1cccc(N[N+](=O)[O-])c1", "product": "COC(=O)[CH-]c1cccc(N[N+](=O)[O-])c1", "deprotonation_enthalpy_ev": 14.843}
{"substituent": "methylsulfonyloxy", "molecule": "COC(=O)Cc1cccc(OS(C)(=O)=O)c1", "product": "COC(=O)[CH-]c1cccc(OS(C)(=O)=O)c1", "deprotonation_enthalpy_ev": 14.826}
{"substituent": "azidocarbonyl", "molecule": "COC(=O)Cc1cccc(C(=O)N=[N+]=[N-])c1", "product": "COC(=O)[CH-]c1cccc(C(=O)N=[N+]=[N-])c1", "deprotonation_enthalpy_ev": 14.948}

Oxime formation with NO

{"substituent": "cyclopropyl", "molecule": "CSCC(=O)CC1CC1", "product": "CSCC(CC1CC1)=NO + O", "reaction_enthalpy_ev": -0.475}
{"substituent": "mercapto", "molecule": "CSCC(=O)CS", "product": "CSCC(CS)=NO + O", "reaction_enthalpy_ev": -0.504}
{"substituent": "fluoro", "molecule": "CSCC(=O)CF", "product": "CSCC(CF)=NO + O", "reaction_enthalpy_ev": -0.494}
{"substituent": "methyl", "molecule": "CCC(=O)CSC", "product": "CCC(CSC)=NO + O", "reaction_enthalpy_ev": -0.455}
{"substituent": "ethyl", "molecule": "CCCC(=O)CSC", "product": "CCCC(CSC)=NO + O", "reaction_enthalpy_ev": -0.460}